Reaction enthalpies from bond strengths, calculated (isolated molecules, 298.15 K, bond dissociation enthalpies in kJ/mol, ±2 kJ/mol)

CC(=O)OCC=CCS(C)(=O)=O + Cl -> CC(=O)OCC=CCS(=O)(=O)CCl + [H][H]: ΔH 95.1 kJ/mol
  broken: C-H in CC(=O)OCC=CCS(C)(=O)=O 436.0, Cl-H in Cl 431.1
  formed: C-Cl in CC(=O)OCC=CCS(=O)(=O)CCl 336.6, H-H in [H][H] 435.4